Conformers (calculated, gas phase, atoms numbered as in the SMILES, hydrogens last, from a machine-learned potential, ±0.1 kcal/mol)

C(=N/[C@@H]1C[C@@H]2CCCC[C@@H]2CN1)/[C@@H]1CCc2[nH]nnc21

conformer: shape | ΔE (kcal/mol)
1: C1-N2-C3-C4 -91°; N2-C1-C13-C14 -93° | 0.00
2: C1-N2-C3-C4 -165°; N2-C1-C13-C14 -123° | 0.87
3: C1-N2-C3-C4 -162°; N2-C1-C13-C14 -140° | 1.54
4: C1-N2-C3-C4 -137°; N2-C1-C13-C14 77° | 1.70
5: C1-N2-C3-C4 -87°; N2-C1-C13-C14 -94° | 2.05

C(=N/[C@@H]1C[C@@H]2CCCC[C@H]2CN1)/[C@H]1CCc2[nH]nnc21

1: C1-N2-C3-C4 -79°; N2-C1-C13-C14 114°; N2 on C3 equatorial; C6 on C5 equatorial; C9 on C10 equatorial; C4 on C5 equatorial; C11 on C10 equatorial | 0.00
2: C1-N2-C3-C4 74°; N2-C1-C13-C14 118°; N2 on C3 equatorial; C6 on C5 equatorial; C9 on C10 equatorial; C4 on C5 equatorial; C11 on C10 equatorial | 0.06
3: C1-N2-C3-C4 71°; N2-C1-C13-C14 137°; N2 on C3 equatorial; C6 on C5 equatorial; C9 on C10 equatorial; C4 on C5 equatorial; C11 on C10 equatorial | 0.23
4: C1-N2-C3-C4 -169°; N2-C1-C13-C14 124°; N2 on C3 equatorial; C6 on C5 equatorial; C9 on C10 equatorial; C4 on C5 equatorial; C11 on C10 equatorial | 0.32
5: C1-N2-C3-C4 -134°; N2-C1-C13-C14 93°; N2 on C3 equatorial; C6 on C5 equatorial; C9 on C10 equatorial; C4 on C5 equatorial; C11 on C10 equatorial | 0.79

C(=N\[C@@H]1C[C@@H]2CCCC[C@@H]2CN1)/[C@H]1CCc2[nH]nnc21

1: C1-N2-C3-C4 -108°; N2-C1-C13-C14 114° | 0.00
2: C1-N2-C3-C4 -107°; N2-C1-C13-C14 117° | 0.00
3: C1-N2-C3-C4 -104°; N2-C1-C13-C14 120° | 0.04
4: C1-N2-C3-C4 -124°; N2-C1-C13-C14 -4° | 0.75

C(=N/[C@@H]1C[C@@H]2CCCC[C@H]2N1)/c1c[nH]nn1

1: C1-N2-C3-C4 -162°; N2-C1-C12-C13 -17°; C4 on C5 equatorial; N11 on C10 equatorial | 0.00
2: C1-N2-C3-C4 -88°; N2-C1-C12-C13 -170°; C4 on C5 equatorial; N11 on C10 equatorial | 1.22
3: C1-N2-C3-C4 -176°; N2-C1-C12-C13 -176°; C4 on C5 equatorial; N11 on C10 equatorial | 3.03
4: C1-N2-C3-C4 -91°; N2-C1-C12-C13 -169°; C4 on C5 equatorial; N11 on C10 equatorial | 3.25
5: C1-N2-C3-C4 -161°; N2-C1-C12-C13 -27°; C4 on C5 equatorial; N11 on C10 equatorial | 3.40